Electron affinities of radicals (computed, isolated molecules, 298.15 K, machine-learned potential, ±0.02 eV)

radical: anion, electron affinity (eV)
[CH2]S(=O)C1=CC1C(F)F: [CH2-]S(=O)C1=CC1C(F)F, 2.357